A distorted molecule: calculated positions (Å), relaxed positions (Å), forces (meV/Å, ±9) and work on the way back, half of force times distance (meV); atoms in the order of the SMILES, hydrogens last

**COc1cccc(/C=C/c2ccncc2)c1**

29
positions, relaxed positions, forces, work
C 0.729 0.492 -4.100 0.855 0.653 -4.127 10073 4831 -2571 1058
O 1.600 -0.698 -3.868 1.496 -0.593 -3.933 -2936 4994 -6311 620
C 1.445 -1.060 -2.694 1.444 -1.127 -2.686 784 -4620 5338 176
C 2.142 -2.463 -2.644 2.100 -2.354 -2.532 -3692 5321 7145 768
C 2.201 -2.916 -1.327 2.104 -2.974 -1.298 -195 -2361 -1916 50
C 1.456 -2.380 -0.218 1.460 -2.387 -0.209 1061 412 -2360 -10
C 0.854 -1.183 -0.283 0.802 -1.168 -0.355 -218 3925 -3616 165
C 0.293 -0.519 0.881 0.134 -0.593 0.813 -2567 -1084 311 234
C -0.542 0.590 0.850 -0.580 0.544 0.846 1219 -3150 3262 43
C -1.250 1.026 2.108 -1.245 1.096 2.026 -2357 7286 -11137 706
C -1.168 0.617 3.264 -1.142 0.551 3.311 3186 -6390 9454 474
C -1.712 1.244 4.435 -1.815 1.155 4.361 -2530 1647 -3340 181
N -2.518 2.308 4.198 -2.574 2.250 4.238 641 799 853 -24
C -2.669 2.972 2.936 -2.668 2.770 3.014 9448 -13803 1115 1442
C -2.096 2.325 1.832 -2.033 2.241 1.897 2825 -4540 11455 652
C 0.826 -0.387 -1.646 0.799 -0.536 -1.610 1361 -4574 2700 371
H 1.252 1.424 -3.397 1.291 1.424 -3.491 -1642 -2673 -1620 44
H 1.003 0.983 -5.188 1.014 0.910 -5.169 -640 -1865 2468 88
H -0.236 0.554 -4.003 -0.216 0.580 -3.929 -5355 -1174 1055 -30
H 2.628 -2.614 -3.496 2.592 -2.790 -3.389 2065 -1586 -3040 -60
H 2.654 -3.922 -1.284 2.610 -3.921 -1.177 -80 583 793 44
H 1.326 -2.848 0.683 1.465 -2.877 0.754 413 -1606 2001 123
H 0.192 -1.283 1.732 0.238 -1.174 1.723 514 1716 -721 109
H -0.706 1.108 -0.033 -0.706 1.124 -0.060 -202 1097 -1225 25
H -0.535 -0.410 3.394 -0.545 -0.327 3.503 -1422 2520 89 117
H -1.753 0.758 5.401 -1.740 0.742 5.358 207 307 11 -1
H -3.230 3.657 2.920 -3.282 3.657 2.919 -7639 9638 -201 199
H -2.355 2.659 1.027 -2.153 2.714 0.932 -1989 3234 -9556 342
H 0.175 0.429 -1.669 0.298 0.411 -1.730 -335 1118 -432 -17

Sum of the work: 7887 meV. Energy above the relaxed shape: 7876 meV